**Calculated conformers (gas phase, atoms numbered as in the SMILES, hydrogens last, ±0.004 eV)**

C1N[C@@H]2CC[C@@H](S[C@@H]3CCS[C@H]4CCO[C@@H]4N3)C[C@@H]2CO1:

conformer  shape                                 energy above the lowest (eV)
1          C5-C6-S7-C8 -161°; C6-S7-C8-C9 -171°  0.000
2          C5-C6-S7-C8 -100°; C6-S7-C8-C9 -173°  0.096
3          C5-C6-S7-C8 -153°; C6-S7-C8-C9 78°    0.174
4          C5-C6-S7-C8 -164°; C6-S7-C8-C9 51°    0.229
5          C5-C6-S7-C8 -173°; C6-S7-C8-C9 172°   0.243

C1N[C@@H]2CC[C@@H](S[C@@H]3CCS[C@H]4CCO[C@@H]4N3)C[C@H]2CO1:

conformer  shape                                energy above the lowest (eV)
1          C5-C6-S7-C8 49°; C6-S7-C8-C9 57°     0.000
2          C5-C6-S7-C8 -173°; C6-S7-C8-C9 49°   0.039
3          C5-C6-S7-C8 -98°; C6-S7-C8-C9 -173°  0.042
4          C5-C6-S7-C8 -77°; C6-S7-C8-C9 -81°   0.049
5          C5-C6-S7-C8 43°; C6-S7-C8-C9 -173°   0.067

C1N[C@@H]2CC[C@@H](S[C@@H]3CCS[C@H]4CCO[C@H]4N3)C[C@H]2CO1:

conformer  shape                                                                                                                                             energy above the lowest (eV)
1          C5-C6-S7-C8 -168°; C6-S7-C8-C9 178°; C4 on C3 equatorial; C18 on C19 equatorial; N2 on C3 equatorial; S7 on C6 equatorial; C20 on C19 equatorial  0.000
2          C5-C6-S7-C8 -62°; C6-S7-C8-C9 -141°; C4 on C3 equatorial; C18 on C19 equatorial; N2 on C3 equatorial; S7 on C6 equatorial; C20 on C19 equatorial  0.052
3          C5-C6-S7-C8 -59°; C6-S7-C8-C9 -60°; C4 on C3 equatorial; C18 on C19 equatorial; N2 on C3 equatorial; S7 on C6 equatorial; C20 on C19 equatorial   0.092
4          C5-C6-S7-C8 -177°; C6-S7-C8-C9 177°; C4 on C3 equatorial; C18 on C19 equatorial; N2 on C3 equatorial; S7 on C6 equatorial; C20 on C19 equatorial  0.094
5          C5-C6-S7-C8 -135°; C6-S7-C8-C9 -71°; C4 on C3 equatorial; C18 on C19 equatorial; N2 on C3 equatorial; S7 on C6 equatorial; C20 on C19 equatorial  0.111